# Conformers, computed (gas phase, atoms numbered as in the SMILES, hydrogens last, machine-learned potential, ±0.4 kJ/mol)

## O/N=C/[C@@H]1CCCC[C@H]1CCCc1ncc(F)cn1

| conformer | shape | ΔE (kJ/mol) |
| --- | --- | --- |
| 1 | H20-O1-N2-C3 180°; N2-C3-C4-C5 -114°; C8-C9-C10-C11 -64°; C9-C10-C11-C12 -176°; C10-C11-C12-C13 180°; C3 on C4 equatorial; C10 on C9 equatorial | 0.0 |
| 2 | H20-O1-N2-C3 179°; N2-C3-C4-C5 -112°; C8-C9-C10-C11 -173°; C9-C10-C11-C12 60°; C10-C11-C12-C13 -85°; C3 on C4 axial; C10 on C9 axial | 5.8 |
| 3 | H20-O1-N2-C3 -180°; N2-C3-C4-C5 -7°; C8-C9-C10-C11 -59°; C9-C10-C11-C12 -173°; C10-C11-C12-C13 -61°; C3 on C4 axial; C10 on C9 axial | 8.8 |
| 4 | H20-O1-N2-C3 180°; N2-C3-C4-C5 132°; C8-C9-C10-C11 -167°; C9-C10-C11-C12 -176°; C10-C11-C12-C13 63°; C3 on C4 axial; C10 on C9 axial | 9.5 |
| 5 | H20-O1-N2-C3 -180°; N2-C3-C4-C5 134°; C8-C9-C10-C11 -141°; C9-C10-C11-C12 -69°; C10-C11-C12-C13 -62°; C3 on C4 axial; C10 on C9 axial | 13.8 |

## O/N=C\[C@@H]1CCCC[C@@H]1CCCc1ncc(F)cn1

| conformer | shape | ΔE (kJ/mol) |
| --- | --- | --- |
| 1 | H20-O1-N2-C3 180°; N2-C3-C4-C5 -137°; C8-C9-C10-C11 63°; C9-C10-C11-C12 174°; C10-C11-C12-C13 61°; C3 on C4 axial; C10 on C9 equatorial | 0.0 |
| 2 | H20-O1-N2-C3 178°; N2-C3-C4-C5 -156°; C8-C9-C10-C11 61°; C9-C10-C11-C12 173°; C10-C11-C12-C13 -179°; C3 on C4 equatorial; C10 on C9 axial | 0.7 |
| 3 | H20-O1-N2-C3 178°; N2-C3-C4-C5 -147°; C8-C9-C10-C11 152°; C9-C10-C11-C12 173°; C10-C11-C12-C13 -61°; C3 on C4 equatorial; C10 on C9 axial | 3.1 |
| 4 | H20-O1-N2-C3 178°; N2-C3-C4-C5 -158°; C8-C9-C10-C11 110°; C9-C10-C11-C12 -67°; C10-C11-C12-C13 -65°; C3 on C4 equatorial; C10 on C9 axial | 4.9 |

## O/N=C\[C@@H]1CCCC[C@H]1CCCc1ncc(F)cn1

| conformer | shape | ΔE (kJ/mol) |
| --- | --- | --- |
| 1 | H20-O1-N2-C3 -179°; N2-C3-C4-C5 -111°; C8-C9-C10-C11 70°; C9-C10-C11-C12 -176°; C10-C11-C12-C13 -178°; C3 on C4 equatorial; C10 on C9 equatorial | 0.0 |
| 2 | H20-O1-N2-C3 179°; N2-C3-C4-C5 -110°; C8-C9-C10-C11 68°; C9-C10-C11-C12 -177°; C10-C11-C12-C13 -177°; C3 on C4 equatorial; C10 on C9 equatorial | 3.0 |
| 3 | H20-O1-N2-C3 180°; N2-C3-C4-C5 70°; C8-C9-C10-C11 -58°; C9-C10-C11-C12 -57°; C10-C11-C12-C13 -174°; C3 on C4 equatorial; C10 on C9 equatorial | 7.7 |
| 4 | H20-O1-N2-C3 -179°; N2-C3-C4-C5 67°; C8-C9-C10-C11 -63°; C9-C10-C11-C12 -176°; C10-C11-C12-C13 -62°; C3 on C4 equatorial; C10 on C9 equatorial | 7.7 |
| 5 | H20-O1-N2-C3 179°; N2-C3-C4-C5 -158°; C8-C9-C10-C11 -165°; C9-C10-C11-C12 178°; C10-C11-C12-C13 -61°; C3 on C4 axial; C10 on C9 axial | 9.2 |

## O/N=C/[C@@H]1CCCC[C@@H]1CNC1CCCCC1

| conformer | shape | ΔE (kJ/mol) |
| --- | --- | --- |
| 1 | H18-O1-N2-C3 -179°; N2-C3-C4-C5 138°; C8-C9-C10-N11 114°; C9-C10-N11-C12 178°; C10-N11-C12-C13 -161°; C3 on C4 equatorial; C10 on C9 axial; N11 on C12 equatorial | 0.0 |
| 2 | H18-O1-N2-C3 -179°; N2-C3-C4-C5 -8°; C8-C9-C10-N11 172°; C9-C10-N11-C12 -78°; C10-N11-C12-C13 -66°; C3 on C4 equatorial; C10 on C9 axial; N11 on C12 equatorial | 2.5 |
| 3 | H18-O1-N2-C3 180°; N2-C3-C4-C5 148°; C8-C9-C10-N11 -70°; C9-C10-N11-C12 -108°; C10-N11-C12-C13 169°; C3 on C4 equatorial; C10 on C9 axial; N11 on C12 equatorial | 14.8 |
| 4 | H18-O1-N2-C3 179°; N2-C3-C4-C5 9°; C8-C9-C10-N11 -180°; C9-C10-N11-C12 -174°; C10-N11-C12-C13 165° | 16.5 |
| 5 | H18-O1-N2-C3 180°; N2-C3-C4-C5 1°; C8-C9-C10-N11 60°; C9-C10-N11-C12 -180°; C10-N11-C12-C13 -157° | 18.2 |

## O/N=C\[C@@H]1CCCC[C@@H]1CNC1CCCCC1

| conformer | shape | ΔE (kJ/mol) |
| --- | --- | --- |
| 1 | H18-O1-N2-C3 -179°; N2-C3-C4-C5 -93°; C8-C9-C10-N11 -176°; C9-C10-N11-C12 -56°; C10-N11-C12-C13 -63° | 0.0 |
| 2 | H18-O1-N2-C3 178°; N2-C3-C4-C5 -135°; C8-C9-C10-N11 65°; C9-C10-N11-C12 -178°; C10-N11-C12-C13 171° | 4.0 |
| 3 | H18-O1-N2-C3 -178°; N2-C3-C4-C5 -82°; C8-C9-C10-N11 62°; C9-C10-N11-C12 81°; C10-N11-C12-C13 70° | 5.1 |
| 4 | H18-O1-N2-C3 -178°; N2-C3-C4-C5 -78°; C8-C9-C10-N11 68°; C9-C10-N11-C12 -179°; C10-N11-C12-C13 -163° | 6.4 |
| 5 | H18-O1-N2-C3 178°; N2-C3-C4-C5 -135°; C8-C9-C10-N11 65°; C9-C10-N11-C12 -171°; C10-N11-C12-C13 -56° | 7.2 |

## O/N=C/[C@@H]1CCCC[C@@]2(Cl)[C@@H]1CC[C@@H]2O

| conformer | shape | ΔE (kJ/mol) |
| --- | --- | --- |
| 1 | H16-O1-N2-C3 -180°; N2-C3-C4-C5 130°; C13-C14-O15-H33 -67° | 0.0 |
| 2 | H16-O1-N2-C3 -179°; N2-C3-C4-C5 -123°; C13-C14-O15-H33 -65° | 0.3 |
| 3 | H16-O1-N2-C3 179°; N2-C3-C4-C5 8°; C13-C14-O15-H33 -69° | 2.9 |
| 4 | H16-O1-N2-C3 180°; N2-C3-C4-C5 -126°; C13-C14-O15-H33 -70° | 4.4 |
| 5 | H16-O1-N2-C3 180°; N2-C3-C4-C5 8°; C13-C14-O15-H33 -167° | 4.5 |